Calculated geometry of C1C[C@@H]2CCC[C@@H](OCCc3nnn[nH]3)[C@@H]2C1, C12H20N4O (gas phase, Å, at the energy minimum)

37
C1C[C@@H]2CCC[C@@H](OCCc3nnn[nH]3)[C@@H]2C1
C -0.8050 -0.2544 -2.6153
C -1.1938 -1.6865 -2.1826
C -0.0360 -2.1875 -1.3029
C -0.4127 -3.2481 -0.2742
C -1.2374 -2.6742 0.8729
C -0.5173 -1.4887 1.5066
C -0.2772 -0.3981 0.4751
O 0.4368 0.7020 1.0423
C -0.3838 1.6151 1.7479
C 0.5125 2.6803 2.3504
C 1.2652 3.4484 1.3231
N 1.4222 4.7529 1.2665
N 2.1870 4.9889 0.1651
N 2.4885 3.8876 -0.4339
N 1.9205 2.9077 0.2864
C 0.5505 -0.9021 -0.6983
C 0.5164 0.0630 -1.8846
H -1.5809 0.4561 -2.3325
H -0.6857 -0.1723 -3.6936
H -1.3530 -2.3481 -3.0327
H -2.1254 -1.6745 -1.6156
H 0.7295 -2.6010 -1.9652
H -0.9519 -4.0622 -0.7627
H 0.5022 -3.6808 0.1399
H -2.2174 -2.3524 0.5111
H -1.4218 -3.4442 1.6222
H -1.0944 -1.0951 2.3447
H 0.4531 -1.8059 1.8986
H -1.2451 -0.0285 0.1076
H -0.9327 1.1091 2.5460
H -1.1112 2.0652 1.0629
H 1.2152 2.2026 3.0345
H -0.0818 3.3895 2.9229
H 1.9548 1.9378 0.0188
H 1.5654 -1.0685 -0.3260
H 1.3649 -0.1429 -2.5381
H 0.5798 1.1097 -1.5876

Rotational constants (GHz): 0.971, 0.257, 0.220